Bond strengths (computed, isolated molecules, 298.15 K, some bonds left out, ±0.02 eV)

C=CC=CCN

bond: radicals formed | bond dissociation enthalpy (eV)
- C-N: [CH2]C=CC=C + [NH2] (amino radical) | 2.843
- C-H: C=CC=C[CH]N + [H] (hydrogen atom) | 3.157
- C-C: [CH]=CC=C + [CH2]N | 4.093
- N-H: C=CC=CC[NH] + [H] (hydrogen atom) | 4.358
- C-H: C=[C]C=CCN + [H] (hydrogen atom) | 4.399
- C-H: C=C[C]=CCN + [H] (hydrogen atom) | 4.429
- C-H: C=CC=[C]CN + [H] (hydrogen atom) | 4.716
- C-H: [CH]=CC=CCN + [H] (hydrogen atom) | 4.845
- C-C: [CH]=C (vinyl radical) + [CH]=CCN | 5.034

CCNC(=O)c1cccc(SC)c1

- C-S: CCNC(=O)c1cccc([S])c1 + [CH3] (methyl radical) | 2.946
- C-C: [CH3] (methyl radical) + [CH2]NC(=O)c1cccc(SC)c1 | 3.610
- C-S: CCNC(=O)c1c[c]ccc1 + C[S] | 3.771
- C-H: C[CH]NC(=O)c1cccc(SC)c1 + [H] (hydrogen atom) | 4.008
- C-N: [CH2]C (ethyl radical) + CSc1cccc(C([NH])=O)c1 | 4.092
- C-H: [CH2]Sc1cccc(C(=O)NCC)c1 + [H] (hydrogen atom) | 4.097
- C-N: CC[NH] + CSc1cccc([C]=O)c1 | 4.179
- C-C: CCN[C]=O + CSc1c[c]ccc1 | 4.396
- C-H: [CH2]CNC(=O)c1cccc(SC)c1 + [H] (hydrogen atom) | 4.433
- N-H: CC[N]C(=O)c1cccc(SC)c1 + [H] (hydrogen atom) | 4.608
- C-H: CCNC(=O)c1[c]c(SC)ccc1 + [H] (hydrogen atom) | 4.812
- C-H: CCNC(=O)c1[c]ccc(SC)c1 + [H] (hydrogen atom) | 4.831
- C-H: CCNC(=O)c1c[c]cc(SC)c1 + [H] (hydrogen atom) | 4.890
- C-H: CCNC(=O)c1cc[c]c(SC)c1 + [H] (hydrogen atom) | 4.896

N#CCc1cccs1 (2-cyanomethylthiophene)

- C-H: N#C[CH]c1cccs1 + [H] (hydrogen atom) | 3.430
- C-C: [CH2]C#N + [c]1cccs1 | 4.274
- C-C: [C]#N + [CH2]c1cccs1 | 4.478
- C-H: N#CCc1[c]ccs1 + [H] (hydrogen atom) | 5.021
- C-H: N#CCc1c[c]cs1 + [H] (hydrogen atom) | 5.023
- C-H: N#CCc1cc[c]s1 + [H] (hydrogen atom) | 5.088

O=C(NBr)NCO

- Br-N: [NH]C(=O)NCO + [Br] (bromine atom) | 2.270
- C-N: O=[C]NCO + [NH]Br | 3.640
- C-O: [CH2]NC(=O)NBr + [OH] (hydroxyl radical) | 4.051
- C-H: O=C(NBr)N[CH]O + [H] (hydrogen atom) | 4.091
- N-H: O=C([N]Br)NCO + [H] (hydrogen atom) | 4.123
- C-N: [NH]C(=O)NBr + [CH2]O | 4.188
- N-H: O=C([N]CO)NBr + [H] (hydrogen atom) | 4.636
- O-H: [O]CNC(=O)NBr + [H] (hydrogen atom) | 4.667

N#CCC(=O)C(=O)CC(=O)O

- C-C: [CH2]C#N + O=[C]C(=O)CC(=O)O | 3.172
- C-C: N#CC[C]=O + O=[C]CC(=O)O | 3.320
- C-C: N#CCC(=O)[C]=O + [CH2]C(=O)O | 3.448
- C-C: [CH2]C(=O)C(=O)CC#N + O=[C]O | 3.643
- C-H: N#C[CH]C(=O)C(=O)CC(=O)O + [H] (hydrogen atom) | 3.889
- C-H: N#CCC(=O)C(=O)[CH]C(=O)O + [H] (hydrogen atom) | 4.147
- C-C: [C]#N + [CH2]C(=O)C(=O)CC(=O)O | 4.776
- C-O: N#CCC(=O)C(=O)C[C]=O + [OH] (hydroxyl radical) | 4.784
- O-H: N#CCC(=O)C(=O)CC([O])=O + [H] (hydrogen atom) | 4.885